Enthalpies of isomers of C5H9NO, computed (isolated molecules, 298.15 K, machine-learned potential, ±0.007 eV):

isomer	ΔH relative to the lowest isomer listed (eV)
N=C/C=C/CCO	0.000
N=C/C=C\CCO	0.013